# Electron affinities of radicals, calculated (gas phase, 298.15 K, machine-learned potential, ±1.9 kJ/mol)

| radical | anion | electron affinity (kJ/mol) |
| --- | --- | --- |
| [NH]CCCCCCC=O | [NH-]CCCCCCC=O | 106 |
| CN(C)[CH]S(C)=O | CN(C)[CH-]S(C)=O | 127 |
| [NH]C1CCCC1CO | [NH-]C1CCCC1CO | 153 |
| CCOC(=O)[CH]S | CCOC(=O)[CH-]S | 160 |
| [CH2]S(=O)CN(C)C | [CH2-]S(=O)CN(C)C | 162 |
| [O]C(=C=O)CC(F)(F)F | O=C=C([O-])CC(F)(F)F | 163 |
| NCCCCC[CH]C=O | NCCCCC[CH-]C=O | 176 |
| NC1CCCC1C[O] | NC1CCCC1C[O-] | 207 |
| CCOC(=O)C[S] | CCOC(=O)C[S-] | 230 |
| [O]C(=O)N[N+](=O)[O-] | O=C([O-])N[N+](=O)[O-] | 437 |